Enthalpies of isomers (computed, isolated molecules, 298.15 K)

**C9H15ClO (±0.9 kJ/mol)**

isomer: enthalpy above the lowest of these (kJ/mol)
CC(C)(C)CC(=O)/C=C/CCl: 0.0
CC(C)(C)CC(=O)/C=C\CCl: 5.8

**C6H8Si (±0.7 kJ/mol)**

C#CC(=C)/C=C/[SiH3]: 0.0
C#CC(=C)/C=C\[SiH3]: 13.4

**C6H10O2 (±0.8 kJ/mol)**

CO/C=C/CC(C)=O: 0.0
CO/C=C\CC(C)=O: 2.4

**C14H15ClO3 (±1.2 kJ/mol)**

C=C[C@H](OC/C=C\CC(=O)O)c1ccc(Cl)cc1: 0.0
C=C[C@H](OC/C=C/CC(=O)O)c1ccc(Cl)cc1: 4.5

**C17H31BN2O3 (±1.4 kJ/mol)**

C[C@H]([C@H]1CCC[C@@H](C(C)(C)C)C1)[C@H](O)Cc1c[nH]c(B(O)O)n1: 0.0
C[C@H]([C@H]1CCC[C@@H](C(C)(C)C)C1)[C@@H](O)Cc1c[nH]c(B(O)O)n1: 3.0
C[C@H]([C@H]1CCC[C@H](C(C)(C)C)C1)[C@@H](O)Cc1c[nH]c(B(O)O)n1: 10.2
C[C@H]([C@@H]1CCC[C@@H](C(C)(C)C)C1)[C@H](O)Cc1c[nH]c(B(O)O)n1: 27.4

**C9H11NO2S (±1 kJ/mol)**

COC[C@H]1C(=O)N[C@@H]1c1cccs1: 0.0
COC[C@H]1C(=O)N[C@H]1c1cccs1: 2.6

**C15H20N2OS (±3 kJ/mol)**

O=C(Nc1ccccc1)N[C@H]1CC[C@H]2CCC[C@@H]2S1: 0.0
c1c(N[C@H]2CNCOC2)c2c(c3c1SCC3)CCC2: 108.2
O=C(C1CCNCC1)[C@H]1CCSc2ccncc2C1: 116.4
C(#C[C@]12CCCCCC[C@@H]1CC2)CSc1nnco1: 421.1

**C10H16F2 (±0.9 kJ/mol)**

CC(C)(C)/C=C(/C(F)F)C1CC1: 0.0
CC(C)(C)/C=C(\C(F)F)C1CC1: 5.4